Torsional profiles of CC#C/C(C)=N/O, computed (isolated molecules, the rest relaxed at each angle, atoms numbered as in the SMILES, hydrogens last, ±0.1 kcal/mol)

C4-N6-O7-H14 angle (degrees)	relative energy (kcal/mol)
0	6.1
15	6.3
30	7.0
45	7.8
60	8.6
75	8.8
90	8.4
105	7.3
120	5.4
135	3.4
150	1.6
165	0.4
180	0.0
195	0.4
210	1.6
225	3.4
240	5.4
255	7.3
270	8.4
285	8.8
300	8.6
315	7.8
330	7.0
345	6.3